# Dissociation curves, calculated (gas phase, molecules kept rigid in the shapes that they have in contact, zero with the same shapes far apart, ±0.1 kcal/mol)

## N#CC[SiH3] and acetonitrile (CC#N), Si···N

distance (Å)  interaction energy (kcal/mol)
3.38          -4.8
3.58          -6.6
3.78          -7.1
3.98          -6.8
4.18          -6.2
4.48          -5.1
4.78          -4.1
5.28          -2.8
5.78          -2.0
6.78          -1.1
7.78          -0.6
9.78          -0.3

## tetrahydrofuran (C1CCOC1) and indole (c1ccc2[nH]ccc2c1), O···H

distance (Å)  interaction energy (kcal/mol)
1.50          -3.0
1.70          -7.6
1.90          -8.7
2.10          -8.1
2.30          -7.1
2.60          -5.4
2.90          -4.1
3.40          -2.5
3.90          -1.6
4.90          -0.8
5.90          -0.4
7.90          -0.2

## CSCP(C)C and benzene (c1ccccc1), P···C

distance (Å)  interaction energy (kcal/mol)
3.23          -2.8
3.43          -4.9
3.63          -5.4
3.83          -5.1
4.03          -4.5
4.33          -3.5
4.63          -2.7
5.13          -1.6
5.63          -1.0
6.63          -0.4
7.63          -0.2
9.63          -0.1